# Effects of one substituent, computed (gas phase, 298.15 K, ±2 kJ/mol)

## Addition of bromine to the C=C bond with BrBr

substituent	molecule	product	reaction enthalpy (kJ/mol)
H	COC1=CC1	COC1(Br)CC1Br	-203.2
4-aminophenyl	COC1=CC1c1ccc(N)cc1	COC1(Br)C(Br)C1c1ccc(N)cc1	-197.3
2-furyl	COC1=CC1c1ccco1	COC1(Br)C(Br)C1c1ccco1	-195.3
chloromethyl	COC1=CC1CCl	COC1(Br)C(Br)C1CCl	-194.0
4-chlorophenyl	COC1=CC1c1ccc(Cl)cc1	COC1(Br)C(Br)C1c1ccc(Cl)cc1	-192.4
carbamoyl	COC1=CC1C(N)=O	COC1(Br)C(Br)C1C(N)=O	-189.1

## Bond dissociation enthalpy

substituent	molecule	product	bond dissociation enthalpy (kJ/mol)
mercapto	N#CCc1cccc(CS)c1	N#CCc1[c]ccc(CS)c1 + [H]	473.1
phenyl	N#CCc1cccc(Cc2ccccc2)c1	N#CCc1[c]ccc(Cc2ccccc2)c1 + [H]	473.2
dimethylphosphino	CP(C)Cc1cccc(CC#N)c1	CP(C)Cc1cc[c]c(CC#N)c1 + [H]	473.3
carboxymethyl	N#CCc1cccc(CCC(=O)O)c1	N#CCc1[c]ccc(CCC(=O)O)c1 + [H]	474.1
hydroxymethyl	N#CCc1cccc(CCO)c1	N#CCc1[c]ccc(CCO)c1 + [H]	474.1
H	Cc1cccc(CC#N)c1	Cc1cc[c]c(CC#N)c1 + [H]	474.4

## Hydrogenation of the C#C bond to C=C with [H][H]

substituent	molecule	product	reaction enthalpy (kJ/mol)
fluoro	FCC#CCF	FCC=CCF	-190.8
chloro	FCC#CCCl	FCC=CCCl	-187.8
carboxy	O=C(O)CC#CCF	O=C(O)CC=CCF	-183.3
trifluoromethyl	FCC#CCC(F)(F)F	FCC=CCC(F)(F)F	-182.9
4-methylphenyl	Cc1ccc(CC#CCF)cc1	Cc1ccc(CC=CCF)cc1	-179.3
difluoromethyl	FCC#CCC(F)F	FCC=CCC(F)F	-179.2
dimethylamino	CN(C)CC#CCF	CN(C)CC=CCF	-178.0
methoxymethyl	COCCC#CCF	COCCC=CCF	-174.7
cyclopropyl	FCC#CCC1CC1	FCC=CCC1CC1	-174.5
allyl	C=CCCC#CCF	C=CCCC=CCF	-173.4
hydroxymethyl	OCCC#CCF	OCCC=CCF	-173.2
carbamoyl	NC(=O)CC#CCF	NC(=O)CC=CCF	-172.6